Calculated bond lengths and angles of N#C/C=C\[C@@H]1CN[C@H]2CCCCC[C@@H]2C1 (gas phase, atoms numbered as in the SMILES, hydrogens last)

bond: length (Å)
- N1#C2: 1.159
- C2-C3: 1.431
- C3=C4: 1.339
- C4-C5: 1.490
- C5-C6: 1.528
- C6-N7: 1.454
- N7-C8: 1.462
- C8-C9: 1.531
- C9-C10: 1.529
- C10-C11: 1.529
- C11-C12: 1.525
- C12-C13: 1.527
- C13-C14: 1.529
- C14-C15: 1.526
- C15-C5: 1.532
- C14-C8: 1.528

angle: value (degrees)
- N1-C2-C3: 179.1
- C2-C3-C4: 122.4
- C3-C4-C5: 125.8
- C4-C5-C6: 110.4
- C4-C5-C15: 110.5
- C6-C5-C15: 109.6
- C5-C6-N7: 109.8
- C6-N7-C8: 111.8
- N7-C8-C9: 110.0
- N7-C8-C14: 107.5
- C9-C8-C14: 115.0
- C8-C9-C10: 117.1
- C9-C10-C11: 113.1
- C10-C11-C12: 116.1